Geometry, calculated (isolated molecules, Å, at the energy minimum)

CS[C@@H]1C[C@@](NS(=O)(=O)c2cnoc2C(C)=O)(S(N)(=O)=O)S1, C9H13N3O6S4:

35
CS[C@@H]1C[C@@](NS(=O)(=O)c2cnoc2C(C)=O)(S(N)(=O)=O)S1 C9H13N3O6S4
C 5.0650 -2.5451 1.1538
S 3.5129 -3.2425 0.5543
C 2.7508 -1.7408 -0.0532
C 1.8341 -0.9477 0.8959
C 0.6811 -0.7699 -0.1117
N -0.6149 -0.9779 0.4681
S -1.9716 -1.3119 -0.3507
O -2.8434 -2.0028 0.5274
O -1.5762 -1.8492 -1.6136
C -2.7393 0.2200 -0.7274
C -3.3995 0.5155 -1.9488
N -3.8670 1.7372 -1.9627
O -3.5183 2.2858 -0.7376
C -2.8554 1.3747 -0.0100
C -2.3702 1.7866 1.3338
C -2.4266 3.2432 1.6585
O -1.9408 0.9392 2.0888
S 0.8621 0.8613 -0.9295
N 0.1825 0.7654 -2.4005
O 2.2604 1.0524 -1.1283
O 0.0866 1.7936 -0.1683
S 1.3485 -2.0885 -1.1821
H 5.6547 -3.3776 1.5293
H 4.8948 -1.8401 1.9638
H 5.6065 -2.0629 0.3431
H 3.4936 -1.1148 -0.5417
H 2.2481 -0.0229 1.2929
H 1.4885 -1.5916 1.7019
H -0.8036 -0.5128 1.3523
H -3.5416 -0.1270 -2.8017
H -2.1303 3.3900 2.6914
H -3.4254 3.6386 1.4817
H -1.7412 3.7690 0.9927
H 0.6194 0.0642 -2.9847
H -0.8244 0.6893 -2.3770

Rotational constants (GHz): 0.421, 0.147, 0.139

C#CC[C@@H](C=O)/C=C/S, C7H8OS:

17
C#CC[C@@H](C=O)/C=C/S C7H8OS
C -1.1914 2.2988 1.6454
C -0.2441 1.5870 1.4259
C 0.8935 0.7246 1.1212
C 0.7797 0.1127 -0.2775
C 2.0377 -0.6531 -0.6332
O 2.9486 -0.8568 0.1303
C -0.3916 -0.8182 -0.4086
C -1.3495 -0.6677 -1.3252
S -2.7511 -1.6839 -1.5708
H -2.0225 2.9255 1.8528
H 1.8213 1.2915 1.1938
H 0.9646 -0.0748 1.8595
H 0.6725 0.9064 -1.0233
H 2.0610 -1.0474 -1.6644
H -0.4320 -1.6451 0.2936
H -1.3217 0.1655 -2.0168
H -2.4750 -2.5650 -0.6027

Rotational constants (GHz): 1.548, 0.817, 0.558

CC(=O)Oc1cccc2ccc(C(C)=O)cc12, C14H12O3:

29
CC(=O)Oc1cccc2ccc(C(C)=O)cc12 C14H12O3
C -1.1091 -3.4020 1.5586
C -1.3090 -1.9322 1.3522
O -2.2587 -1.4059 0.8482
O -0.2293 -1.2413 1.8249
C -0.2812 0.1453 1.7000
C -0.6310 0.8934 2.7871
C -0.6262 2.3011 2.6917
C -0.2749 2.9173 1.5185
C 0.0919 2.1524 0.3860
C 0.4634 2.7616 -0.8412
C 0.8150 2.0051 -1.9231
C 0.8131 0.5895 -1.8393
C 1.1971 -0.1911 -3.0529
C 1.1248 -1.6966 -2.9986
O 1.5534 0.3812 -4.0635
C 0.4596 -0.0268 -0.6624
C 0.0929 0.7370 0.4701
H -0.9914 -3.6088 2.6201
H -0.1969 -3.7218 1.0587
H -1.9633 -3.9391 1.1634
H -0.9068 0.3981 3.7066
H -0.9036 2.8900 3.5538
H -0.2727 3.9961 1.4429
H 0.4625 3.8416 -0.9042
H 1.0990 2.4585 -2.8614
H 0.1143 -2.0212 -2.7516
H 1.7957 -2.0854 -2.2327
H 1.4109 -2.0925 -3.9675
H 0.4605 -1.1039 -0.5842

Rotational constants (GHz): 0.616, 0.406, 0.259

CP(C)[C@@H]1O[C@@H]1C(F)(F)F, C5H8F3OP:

18
CP(C)[C@@H]1O[C@@H]1C(F)(F)F C5H8F3OP
C 1.3326 1.0484 -1.2002
P 0.6121 -0.5800 -0.7438
C 2.0886 -1.3546 0.0259
C -0.1593 -0.0106 0.8247
O -1.0262 -0.9232 1.5295
C -1.5849 0.2670 1.0218
C -2.6169 0.1292 -0.0690
F -2.5366 1.1729 -0.9079
F -2.4968 -0.9814 -0.7762
F -3.8457 0.1455 0.4615
H 0.5443 1.7091 -1.5580
H 2.0420 0.8985 -2.0131
H 1.8518 1.5233 -0.3661
H 2.5796 -0.6928 0.7410
H 1.7902 -2.2715 0.5314
H 2.7982 -1.6175 -0.7577
H 0.5053 0.5335 1.4956
H -1.8783 1.0042 1.7606

Rotational constants (GHz): 2.121, 0.724, 0.650

N#Cc1cccc(CC(N)=O)c1, C9H8N2O:

20
N#Cc1cccc(CC(N)=O)c1 C9H8N2O
N -1.5657 -4.1334 0.8141
C -1.1430 -3.0583 0.8950
C -0.6224 -1.7246 0.9926
C -0.8721 -0.9648 2.1350
C -0.3600 0.3232 2.2165
C 0.3898 0.8451 1.1694
C 0.6448 0.0921 0.0208
C 1.4247 0.6789 -1.1196
C 0.6439 1.5475 -2.1032
N -0.7054 1.5452 -1.9762
O 1.2247 2.1874 -2.9557
C 0.1324 -1.1993 -0.0584
H -1.4555 -1.3844 2.9410
H -0.5444 0.9192 3.0983
H 0.7851 1.8500 1.2397
H 1.8817 -0.1093 -1.7179
H 2.2373 1.3041 -0.7528
H -1.1721 1.0064 -1.2726
H -1.2418 2.0823 -2.6323
H 0.3181 -1.8074 -0.9335

Rotational constants (GHz): 1.888, 0.519, 0.452

C[C@@H](C1CCCCC1)[C@H]1C[C@@H](CN)[C@@H](NCCN)CN1, C16H34N4:

54
C[C@@H](C1CCCCC1)[C@H]1C[C@@H](CN)[C@@H](NCCN)CN1 C16H34N4
C 1.8370 0.6851 -3.2300
C 1.6477 -0.1438 -1.9587
C 2.3343 0.4330 -0.6939
C 3.0639 -0.6694 0.0798
C 3.6484 -0.1589 1.3918
C 4.5943 1.0104 1.1478
C 3.8984 2.1108 0.3558
C 3.3159 1.5789 -0.9510
C 0.1510 -0.4195 -1.7432
C -0.1440 -1.3792 -0.5949
C -1.6430 -1.6127 -0.4395
C -1.9463 -2.5788 0.6926
N -3.3682 -2.9315 0.6996
C -2.3552 -0.2674 -0.2609
N -1.9635 0.3781 0.9931
C -3.0395 1.1511 1.6014
C -3.9395 0.2576 2.4373
N -5.0651 1.0312 2.9594
C -2.0244 0.6139 -1.4608
N -0.5798 0.8251 -1.5021
H 1.3091 0.2150 -4.0614
H 1.4613 1.7035 -3.1267
H 2.8877 0.7615 -3.5036
H 2.0990 -1.1221 -2.1591
H 1.5459 0.8382 -0.0497
H 3.8742 -1.0521 -0.5520
H 2.3940 -1.5085 0.2684
H 4.1661 -0.9657 1.9135
H 2.8313 0.1673 2.0428
H 5.4618 0.6561 0.5823
H 4.9708 1.4028 2.0938
H 3.0885 2.5305 0.9604
H 4.5939 2.9260 0.1494
H 2.8262 2.3926 -1.4868
H 4.1343 1.2253 -1.5874
H -0.2175 -0.9005 -2.6678
H 0.3683 -2.3279 -0.7749
H 0.2416 -0.9664 0.3401
H -2.0188 -2.0535 -1.3733
H -1.7152 -2.0825 1.6353
H -1.2868 -3.4506 0.6009
H -3.5903 -3.4770 1.5211
H -3.5831 -3.5158 -0.0985
H -3.4293 -0.4521 -0.2302
H -1.1766 0.9820 0.7893
H -2.5927 1.9116 2.2461
H -3.6604 1.6794 0.8651
H -4.3329 -0.5430 1.8103
H -3.3256 -0.2160 3.2115
H -5.7266 0.4231 3.4217
H -4.7445 1.6894 3.6581
H -2.5143 1.5837 -1.3595
H -2.4009 0.1352 -2.3778
H -0.3607 1.4961 -2.2248

Rotational constants (GHz): 0.482, 0.169, 0.158